## Conformers, computed (gas phase, atoms numbered as in the SMILES, hydrogens last, from a machine-learned potential, ±0.4 kJ/mol)

### Nc1ccc(CC(=O)Cc2cccs2)cc1

conformer,shape,ΔE (kJ/mol)
1,H17-N1-C2-C3 -157°; C4-C5-C6-C7 -120°; C5-C6-C7-O8 -118°; C6-C7-C9-C10 52°; C7-C9-C10-C11 -112°,0.00
2,H17-N1-C2-C3 27°; C4-C5-C6-C7 55°; C5-C6-C7-O8 -117°; C6-C7-C9-C10 46°; C7-C9-C10-C11 -110°,0.13
3,H17-N1-C2-C3 -157°; C4-C5-C6-C7 56°; C5-C6-C7-O8 -120°; C6-C7-C9-C10 48°; C7-C9-C10-C11 -111°,0.72
4,H17-N1-C2-C3 -27°; C4-C5-C6-C7 -64°; C5-C6-C7-O8 113°; C6-C7-C9-C10 -69°; C7-C9-C10-C11 -65°,0.98
5,H17-N1-C2-C3 -156°; C4-C5-C6-C7 -69°; C5-C6-C7-O8 109°; C6-C7-C9-C10 -68°; C7-C9-C10-C11 -65°,1.02

### O=C(CB(O)O)Cc1cccs1

conformer,shape,ΔE (kJ/mol)
1,O1-C2-C3-B4 38°; C2-C3-B4-O5 -26°; C3-B4-O5-H15 3°; C3-B4-O6-H16 178°; O1-C2-C7-C8 -117°; hydrogen bond O5-H···O1 1.94 Å,0.00
2,O1-C2-C3-B4 -57°; C2-C3-B4-O5 38°; C3-B4-O5-H15 -4°; C3-B4-O6-H16 4°; O1-C2-C7-C8 126°; hydrogen bond O5-H···O1 2.04 Å,10.56
3,O1-C2-C3-B4 78°; C2-C3-B4-O5 10°; C3-B4-O5-H15 6°; C3-B4-O6-H16 -179°; O1-C2-C7-C8 -104°,12.05
4,O1-C2-C3-B4 93°; C2-C3-B4-O5 -20°; C3-B4-O5-H15 179°; C3-B4-O6-H16 178°; O1-C2-C7-C8 -118°,28.69